**Computed vibrations (isolated molecules, harmonic)**

**Cl[C@@]12CCCCC[C@H]1CCC2, C10H17Cl**

Vibrational wavenumbers, cm⁻¹: 70, 112, 154, 179, 194, 260, 296, 344, 363, 383, 410, 481, 532, 552, 608, 643, 742, 792, 802, 843, 864, 883, 919, 934, 975, 994, 1012, 1043, 1045, 1076, 1095, 1104, 1116, 1126, 1169, 1201, 1228, 1237, 1250, 1261, 1280, 1297, 1313, 1318, 1338, 1348, 1350, 1377, 1383, 1391, 1399, 1400, 1407, 1474, 1485, 1486, 1493, 1496, 1498, 1510, 1518, 3009, 3014, 3020, 3026, 3031, 3032, 3039, 3057, 3067, 3067, 3071, 3072, 3078, 3086, 3097, 3111, 3122
Zero-point energy: 669.0 kJ/mol
Entropy at 298.15 K (vibrations below 60 cm^-1 counted as 60): 414.0 J/(mol K)
Rotational constants (GHz): 1.408, 0.853, 0.752

**CSCC(=O)O[C@@H](C)CC(C)=O, C8H14O3S**

Vibrational wavenumbers, cm⁻¹: 26, 37, 41, 60, 84, 109, 127, 160, 167, 190, 214, 243, 276, 310, 317, 413, 456, 467, 486, 595, 630, 706, 743, 802, 813, 838, 872, 901, 941, 976, 983, 987, 1009, 1021, 1111, 1136, 1160, 1176, 1202, 1248, 1259, 1321, 1330, 1362, 1392, 1396, 1417, 1422, 1452, 1458, 1473, 1474, 1486, 1494, 1496, 1510, 1780, 1783, 3036, 3043, 3045, 3048, 3082, 3084, 3109, 3112, 3127, 3140, 3143, 3153, 3156, 3164
Zero-point energy: 560.9 kJ/mol
Entropy at 298.15 K (vibrations below 60 cm^-1 counted as 60): 515.2 J/(mol K)
Rotational constants (GHz): 1.567, 0.378, 0.357

**C[P@@](CC(=O)O)c1ccc([P@@](CCl)CC#N)cn1, C11H13ClN2O2P2**

Vibrational wavenumbers, cm⁻¹: 10, 29, 40, 58, 60, 79, 101, 114, 124, 140, 160, 171, 200, 214, 216, 222, 276, 318, 340, 358, 362, 382, 404, 444, 497, 511, 534, 568, 655, 678, 682, 705, 722, 761, 771, 779, 788, 798, 836, 858, 870, 890, 901, 918, 946, 954, 958, 1006, 1049, 1114, 1127, 1139, 1152, 1173, 1199, 1226, 1235, 1238, 1246, 1295, 1323, 1330, 1380, 1444, 1450, 1456, 1464, 1469, 1477, 1502, 1575, 1620, 1820, 2285, 3037, 3068, 3072, 3079, 3127, 3132, 3134, 3137, 3151, 3175, 3194, 3197, 3351
Zero-point energy: 598.4 kJ/mol
Entropy at 298.15 K (vibrations below 60 cm^-1 counted as 60): 609.2 J/(mol K)
Rotational constants (GHz): 0.652, 0.145, 0.133

**C[P@@](CC(=O)O)c1ccc([P@](CCl)CC#N)cn1, C11H13ClN2O2P2**

Vibrational wavenumbers, cm⁻¹: 27, 42, 46, 60, 76, 85, 110, 117, 136, 138, 166, 176, 181, 198, 219, 248, 262, 304, 335, 364, 368, 384, 403, 430, 495, 513, 530, 557, 639, 642, 677, 715, 721, 734, 758, 769, 779, 794, 800, 826, 848, 874, 899, 912, 940, 946, 952, 992, 1034, 1115, 1118, 1143, 1152, 1169, 1197, 1210, 1220, 1233, 1234, 1248, 1316, 1334, 1377, 1380, 1444, 1455, 1462, 1463, 1466, 1498, 1571, 1616, 1797, 2288, 3045, 3072, 3073, 3078, 3127, 3132, 3144, 3147, 3156, 3162, 3178, 3192, 3666
Zero-point energy: 597.5 kJ/mol
Entropy at 298.15 K (vibrations below 60 cm^-1 counted as 60): 605.1 J/(mol K)
Rotational constants (GHz): 0.664, 0.175, 0.163